**Heats of reaction, calculated (gas phase, 298.15 K, ±0.03 eV)**

{"reaction": "c1cc2ccoc2nn1 + ClCl ⇌ Clc1cc2ccnnc2o1 + Cl", "type": "chlorination of the aromatic ring", "reaction_enthalpy_ev": -1.147}
{"reaction": "c1cc2ccsc2cn1 + O[N+](=O)[O-] ⇌ O=[N+]([O-])c1cc2ccncc2s1 + O", "type": "nitration of the aromatic ring with nitric acid", "reaction_enthalpy_ev": -1.073}
{"reaction": "c1cc2ccsc2nn1 + O[N+](=O)[O-] ⇌ O=[N+]([O-])c1cc2ccsc2nn1 + O", "type": "nitration of the aromatic ring with nitric acid", "reaction_enthalpy_ev": -1.118}
{"reaction": "c1cc2cn[nH]c2nn1 + ClCl ⇌ Clc1cc2cn[nH]c2nn1 + Cl", "type": "chlorination of the aromatic ring", "reaction_enthalpy_ev": -1.210}